Geometry, calculated (gas phase, Å, at the energy minimum)

C#CCN(OC(C)=O)C(=O)O, C6H7NO4:

Rotational constants (GHz): 1.336, 0.927, 0.684

18
C6H7NO4
C 1.8735 -0.7083 -2.5536
C 0.9652 -1.0512 -1.8414
C -0.1431 -1.4448 -0.9684
N -0.0816 -0.8322 0.3463
O -0.0610 0.5663 0.3037
C -1.3263 1.1075 0.3753
C -1.2064 2.5989 0.3848
O -2.3250 0.4553 0.3953
C 0.7388 -1.3829 1.3038
O 1.1066 -2.5301 1.2732
O 1.0069 -0.5212 2.2958
H 2.6771 -0.4128 -3.1812
H -0.1350 -2.5187 -0.8003
H -1.0985 -1.1701 -1.4100
H -2.1878 3.0304 0.5422
H -0.8017 2.9335 -0.5685
H -0.5194 2.9105 1.1676
H 1.5177 -1.0301 2.9353

C#CCN(S)C(=O)O, C4H5NO2S:

Rotational constants (GHz): 2.232, 1.470, 1.034

13
C4H5NO2S
C -2.5570 0.6646 -0.6299
C -1.4751 0.8980 -0.1545
C -0.1369 1.1539 0.3837
N 0.8238 0.1422 -0.0521
S 1.3177 0.1621 -1.6689
C 1.0197 -0.9316 0.7868
O 0.5655 -1.0010 1.9037
O 1.7968 -1.8811 0.2415
H -3.5177 0.4625 -1.0342
H 0.2202 2.1226 0.0411
H -0.1599 1.1427 1.4701
H 0.2167 -0.3841 -2.2162
H 1.8862 -2.5507 0.9290